Computed enthalpies of homolysis (isolated molecules, 298.15 K, ±2 kJ/mol)

NC1CCCCC1Sc1ccccc1

bond: radicals formed | enthalpy of homolysis (kJ/mol)
- C-H: NC1CCCCC1Sc1cc[c]cc1 + [H] | 472.1
- C-H: NC1CCCCC1Sc1[c]cccc1 + [H] | 472.0
- C-H: NC1CCCCC1Sc1c[c]ccc1 + [H] | 470.7
- N-H: [NH]C1CCCCC1Sc1ccccc1 + [H] | 422.0
- C-H: NC1[CH]CCCC1Sc1ccccc1 + [H] | 416.5
- C-H: NC1C[CH]CCC1Sc1ccccc1 + [H] | 415.4
- C-H: NC1CC[CH]CC1Sc1ccccc1 + [H] | 415.1
- C-H: NC1CCC[CH]C1Sc1ccccc1 + [H] | 412.7
- C-H: NC1CCCC[C]1Sc1ccccc1 + [H] | 393.7
- C-H: N[C]1CCCCC1Sc1ccccc1 + [H] | 378.2
- C-N: [NH2] + [CH]1CCCCC1Sc1ccccc1 | 368.7
- C-S: NC1CCCCC1[S] + [c]1ccccc1 | 364.5
- C-S: NC1[CH]CCCC1 + [S]c1ccccc1 | 288.9

Nc1cc(Cc2ccccc2)nc([N+](=O)[O-])c1

- C-H: Nc1[c]c([N+](=O)[O-])nc(Cc2ccccc2)c1 + [H] | 485.6
- C-H: Nc1[c]c(Cc2ccccc2)nc([N+](=O)[O-])c1 + [H] | 480.2
- C-H: Nc1cc(Cc2cc[c]cc2)nc([N+](=O)[O-])c1 + [H] | 472.7
- C-H: Nc1cc(Cc2[c]cccc2)nc([N+](=O)[O-])c1 + [H] | 472.0
- C-H: Nc1cc(Cc2c[c]ccc2)nc([N+](=O)[O-])c1 + [H] | 471.4
- C-N: [NH2] + O=[N+]([O-])c1c[c]cc(Cc2ccccc2)n1 | 452.3
- N-H: [NH]c1cc(Cc2ccccc2)nc([N+](=O)[O-])c1 + [H] | 411.4
- C-C: [CH2]c1cc(N)cc([N+](=O)[O-])n1 + [c]1ccccc1 | 390.6
- C-C: Nc1c[c]nc([N+](=O)[O-])c1 + [CH2]c1ccccc1 | 375.9
- C-H: Nc1cc([CH]c2ccccc2)nc([N+](=O)[O-])c1 + [H] | 355.8
- C-N: Nc1c[c]nc(Cc2ccccc2)c1 + O=[N+][O-] | 285.2

COC=CCCO

- C-H: CO[C]=CCCO + [H] | 459.2
- C-H: COC=[C]CCO + [H] | 459.1
- O-H: COC=CCC[O] + [H] | 444.0
- C-C: [CH]=COC + [CH2]CO | 430.3
- C-O: C[O] + [CH]=CCCO | 421.6
- C-H: [CH2]OC=CCCO + [H] | 412.2
- C-O: [CH2]CC=COC + [OH] | 400.4
- C-H: COC=CC[CH]O + [H] | 400.1
- C-H: COC=C[CH]CO + [H] | 362.2
- C-C: [CH2]C=COC + [CH2]O | 304.1
- C-O: [CH3] + [O]C=CCCO | 252.3